## Computed bond lengths and angles (isolated molecules, atoms numbered as in the SMILES, hydrogens last)

### c1ccc(O[C@H]2N[C@@H]3SCC[C@@H]23)cc1

bond,length (Å)
C1:C2,1.394
C2:C3,1.385
C3:C4,1.395
C4-O5,1.366
O5-C6,1.418
C6-N7,1.472
N7-C8,1.481
C8-S9,1.807
S9-C10,1.872
C10-C11,1.566
C11-C12,1.505
C4:C13,1.392
C13:C14,1.395
C14:C1,1.386
C12-C6,1.552
C12-C8,1.506
C1-H15,1.080
C2-H16,1.081
C3-H17,1.080
C6-H18,1.090
N7-H19,1.013
C8-H20,1.091
C10-H21,1.086
C10-H22,1.087
C11-H23,1.088
C11-H24,1.089
C12-H25,1.091
C13-H26,1.079
C14-H27,1.081

angle,value (degrees)
C2-C1-C14,119.3
C1-C2-C3,120.5
C2-C3-C4,119.9
C3-C4-O5,115.8
C3-C4-C13,120.2
O5-C4-C13,124.0
C4-O5-C6,116.7
O5-C6-N7,109.8
O5-C6-C12,114.7
N7-C6-C12,86.4
C6-N7-C8,87.8
N7-C8-S9,132.2
N7-C8-C12,87.8
S9-C8-C12,103.8

### c1ccc(O[C@H]2OCCCCS2)cc1

bond,length (Å)
C1:C2,1.393
C2:C3,1.386
C3:C4,1.393
C4-O5,1.375
O5-C6,1.405
C6-O7,1.381
O7-C8,1.434
C8-C9,1.516
C9-C10,1.524
C10-C11,1.526
C11-S12,1.811
C4:C13,1.391
C13:C14,1.394
C14:C1,1.387
S12-C6,1.823
C1-H15,1.080
C2-H16,1.081
C3-H17,1.080
C6-H18,1.090
C8-H19,1.089
C8-H20,1.090
C9-H21,1.092
C9-H22,1.092
C10-H23,1.092
C10-H24,1.093
C11-H25,1.090
C11-H26,1.090
C13-H27,1.079
C14-H28,1.081

angle,value (degrees)
C2-C1-C14,119.3
C1-C2-C3,120.4
C2-C3-C4,119.8
C3-C4-O5,115.1
C3-C4-C13,120.5
O5-C4-C13,124.3
C4-O5-C6,117.3
O5-C6-O7,113.9
O5-C6-S12,103.0
O7-C6-S12,114.4
C6-O7-C8,116.3
O7-C8-C9,109.3
C8-C9-C10,114.4
C9-C10-C11,114.9

### c1ccc(OC[C@]23CCCCC[C@H]2CSCC3)nc1

bond,length (Å)
C1:C2,1.398
C2:C3,1.377
C3:C4,1.403
C4-O5,1.347
O5-C6,1.430
C6-C7,1.528
C7-C8,1.542
C8-C9,1.532
C9-C10,1.528
C10-C11,1.525
C11-C12,1.528
C12-C13,1.537
C13-C14,1.533
C14-S15,1.804
S15-C16,1.806
C16-C17,1.520
C4:N18,1.320
N18:C19,1.345
C19:C1,1.380
C13-C7,1.548
C17-C7,1.537
C1-H20,1.079
C2-H21,1.081
C3-H22,1.079
C6-H23,1.092
C6-H24,1.088
C8-H25,1.091
C8-H26,1.093
C9-H27,1.094
C9-H28,1.091
C10-H29,1.092
C10-H30,1.094
C11-H31,1.092
C11-H32,1.095
C12-H33,1.092
C12-H34,1.092
C13-H35,1.097
C14-H36,1.090
C14-H37,1.090
C16-H38,1.091
C16-H39,1.089
C17-H40,1.092
C17-H41,1.092
C19-H42,1.082

angle,value (degrees)
C2-C1-C19,118.0
C1-C2-C3,119.3
C2-C3-C4,117.7
C3-C4-O5,116.3
C3-C4-N18,124.1
O5-C4-N18,119.6
C4-O5-C6,116.5
O5-C6-C7,108.9
C6-C7-C8,108.6
C6-C7-C13,106.7
C6-C7-C17,110.8
C8-C7-C13,111.7
C8-C7-C17,106.9
C13-C7-C17,112.1

### c1ccc(OC[C@]23CCCCC[C@@H]2CSCC3)nc1

bond,length (Å)
C1:C2,1.398
C2:C3,1.377
C3:C4,1.403
C4-O5,1.347
O5-C6,1.430
C6-C7,1.527
C7-C8,1.540
C8-C9,1.531
C9-C10,1.529
C10-C11,1.525
C11-C12,1.528
C12-C13,1.539
C13-C14,1.526
C14-S15,1.810
S15-C16,1.808
C16-C17,1.524
C4:N18,1.319
N18:C19,1.345
C19:C1,1.380
C13-C7,1.546
C17-C7,1.542
C1-H20,1.079
C2-H21,1.081
C3-H22,1.079
C6-H23,1.093
C6-H24,1.088
C8-H25,1.094
C8-H26,1.092
C9-H27,1.091
C9-H28,1.094
C10-H29,1.094
C10-H30,1.092
C11-H31,1.092
C11-H32,1.094
C12-H33,1.093
C12-H34,1.088
C13-H35,1.095
C14-H36,1.091
C14-H37,1.090
C16-H38,1.090
C16-H39,1.089
C17-H40,1.092
C17-H41,1.094
C19-H42,1.082

angle,value (degrees)
C2-C1-C19,118.0
C1-C2-C3,119.2
C2-C3-C4,117.7
C3-C4-O5,116.2
C3-C4-N18,124.1
O5-C4-N18,119.6
C4-O5-C6,116.4
O5-C6-C7,110.1
C6-C7-C8,107.8
C6-C7-C13,114.2
C6-C7-C17,106.2
C8-C7-C13,111.7
C8-C7-C17,108.7
C13-C7-C17,108.1

### c1ccc(OC[C@H]2C[C@H]3CCCCCC[C@H]23)cc1

bond,length (Å)
C1:C2,1.386
C2:C3,1.395
C3:C4,1.392
C4-O5,1.360
O5-C6,1.421
C6-C7,1.502
C7-C8,1.540
C8-C9,1.546
C9-C10,1.514
C10-C11,1.524
C11-C12,1.530
C12-C13,1.542
C13-C14,1.530
C14-C15,1.524
C15-C16,1.515
C4:C17,1.397
C17:C18,1.384
C18:C1,1.395
C16-C7,1.545
C16-C9,1.557
C1-H19,1.080
C2-H20,1.081
C3-H21,1.079
C6-H22,1.095
C6-H23,1.096
C7-H24,1.092
C8-H25,1.088
C8-H26,1.093
C9-H27,1.094
C10-H28,1.096
C10-H29,1.094
C11-H30,1.094
C11-H31,1.092
C12-H32,1.091
C12-H33,1.094
C13-H34,1.094
C13-H35,1.091
C14-H36,1.092
C14-H37,1.094
C15-H38,1.096
C15-H39,1.093
C16-H40,1.096
C17-H41,1.081
C18-H42,1.081

angle,value (degrees)
C2-C1-C18,119.2
C1-C2-C3,121.0
C2-C3-C4,119.3
C3-C4-O5,124.4
C3-C4-C17,120.0
O5-C4-C17,115.7
C4-O5-C6,117.5
O5-C6-C7,107.8
C6-C7-C8,117.1
C6-C7-C16,118.3
C8-C7-C16,89.0
C7-C8-C9,88.9
C8-C9-C10,115.9
C8-C9-C16,88.4

### c1ccc(OC[C@H]2C[C@H]3CCCCCC[C@@H]23)cc1

bond,length (Å)
C1:C2,1.386
C2:C3,1.395
C3:C4,1.392
C4-O5,1.360
O5-C6,1.421
C6-C7,1.503
C7-C8,1.542
C8-C9,1.545
C9-C10,1.514
C10-C11,1.540
C11-C12,1.532
C12-C13,1.536
C13-C14,1.528
C14-C15,1.539
C15-C16,1.524
C4:C17,1.397
C17:C18,1.384
C18:C1,1.395
C16-C7,1.555
C16-C9,1.558
C1-H19,1.080
C2-H20,1.081
C3-H21,1.079
C6-H22,1.094
C6-H23,1.095
C7-H24,1.091
C8-H25,1.088
C8-H26,1.092
C9-H27,1.094
C10-H28,1.093
C10-H29,1.090
C11-H30,1.092
C11-H31,1.093
C12-H32,1.092
C12-H33,1.089
C13-H34,1.093
C13-H35,1.093
C14-H36,1.092
C14-H37,1.090
C15-H38,1.094
C15-H39,1.093
C16-H40,1.089
C17-H41,1.081
C18-H42,1.081

angle,value (degrees)
C2-C1-C18,119.2
C1-C2-C3,121.0
C2-C3-C4,119.3
C3-C4-O5,124.4
C3-C4-C17,120.0
O5-C4-C17,115.7
C4-O5-C6,117.5
O5-C6-C7,107.4
C6-C7-C8,118.3
C6-C7-C16,120.7
C8-C7-C16,88.7
C7-C8-C9,88.2
C8-C9-C10,118.8
C8-C9-C16,88.4